Geometry and vibrations, computed (isolated molecules, Å, at the energy minimum):

**N#C[C@@H]1CCC[C@@H](NC[C@@H]2CCCO2)O1, C11H18N2O2**

Vibrational wavenumbers, cm⁻¹: 16, 40, 48, 66, 102, 112, 168, 202, 234, 257, 266, 293, 334, 411, 422, 431, 493, 521, 552, 589, 610, 674, 689, 772, 794, 838, 864, 882, 887, 899, 908, 943, 951, 965, 978, 1005, 1035, 1046, 1080, 1089, 1109, 1121, 1136, 1158, 1164, 1206, 1214, 1219, 1230, 1233, 1270, 1285, 1295, 1306, 1323, 1336, 1347, 1355, 1365, 1371, 1376, 1385, 1396, 1397, 1412, 1444, 1479, 1488, 1492, 1504, 1505, 1506, 1521, 1532, 2281, 2996, 3001, 3008, 3034, 3040, 3048, 3052, 3052, 3064, 3065, 3088, 3095, 3106, 3109, 3112, 3118, 3128, 3525
Zero-point energy: 759 kJ/mol
Entropy at 298.15 K (vibrations below 60 cm^-1 counted as 60): 503.6 J/(mol K)
Rotational constants (GHz): 1.348, 0.263, 0.245

33
N#C[C@@H]1CCC[C@@H](NC[C@@H]2CCCO2)O1 C11H18N2O2
N 0.443 -2.491 -3.668
C -0.116 -1.521 -3.378
C -0.809 -0.261 -3.008
C -0.294 0.901 -3.853
C 1.138 1.240 -3.464
C 1.238 1.450 -1.957
C 0.689 0.252 -1.208
N 0.720 0.453 0.193
C 0.275 -0.676 0.994
C 0.387 -0.330 2.462
C -0.076 -1.460 3.387
C -0.917 -0.732 4.434
C -1.513 0.385 3.599
O -0.452 0.802 2.748
O -0.677 -0.004 -1.630
H -1.872 -0.419 -3.184
H -0.372 0.649 -4.911
H -0.949 1.751 -3.656
H 1.798 0.421 -3.762
H 1.473 2.128 -3.998
H 0.663 2.331 -1.659
H 2.271 1.606 -1.649
H 1.275 -0.645 -1.443
H 0.189 1.277 0.451
H -0.758 -0.968 0.777
H 0.918 -1.532 0.775
H 1.412 -0.021 2.678
H -0.698 -2.164 2.831
H 0.761 -2.010 3.810
H -1.669 -1.367 4.898
H -0.283 -0.312 5.214
H -1.838 1.250 4.171
H -2.357 0.016 3.005

**N#C[C@@H]1CCC[C@H](NC[C@@H]2CCCO2)O1, C11H18N2O2**

Vibrational wavenumbers, cm⁻¹: 22, 37, 68, 85, 113, 125, 153, 171, 234, 251, 260, 327, 371, 382, 412, 427, 464, 529, 541, 565, 597, 672, 709, 799, 841, 850, 865, 873, 892, 910, 928, 935, 943, 975, 1004, 1026, 1035, 1041, 1059, 1083, 1098, 1117, 1132, 1156, 1170, 1202, 1208, 1220, 1220, 1248, 1263, 1281, 1292, 1316, 1328, 1332, 1339, 1351, 1358, 1361, 1380, 1392, 1397, 1401, 1421, 1440, 1481, 1489, 1493, 1503, 1504, 1513, 1532, 1538, 2300, 2976, 2990, 3000, 3016, 3028, 3050, 3052, 3053, 3062, 3067, 3075, 3094, 3106, 3108, 3110, 3113, 3128, 3523
Zero-point energy: 759 kJ/mol
Entropy at 298.15 K (vibrations below 60 cm^-1 counted as 60): 500.9 J/(mol K)
Rotational constants (GHz): 0.994, 0.312, 0.263

33
N#C[C@@H]1CCC[C@H](NC[C@@H]2CCCO2)O1 C11H18N2O2
N -3.906 0.594 2.514
C -3.494 0.310 1.473
C -3.008 -0.097 0.147
C -3.260 -1.581 -0.102
C -2.670 -1.960 -1.453
C -1.207 -1.536 -1.528
C -1.072 -0.056 -1.217
N 0.269 0.413 -1.265
C 1.190 -0.171 -0.298
C 2.478 0.631 -0.292
C 3.405 0.231 0.854
C 3.011 1.213 1.955
C 2.734 2.467 1.146
O 2.161 2.015 -0.081
O -1.634 0.216 0.090
H -3.556 0.492 -0.602
H -2.780 -2.146 0.698
H -4.331 -1.780 -0.061
H -3.235 -1.464 -2.247
H -2.766 -3.033 -1.619
H -0.790 -1.726 -2.517
H -0.625 -2.104 -0.800
H -1.655 0.522 -1.945
H 0.281 1.417 -1.132
H 0.771 -0.187 0.716
H 1.427 -1.197 -0.587
H 2.958 0.547 -1.268
H 4.446 0.384 0.569
H 3.278 -0.812 1.138
H 2.104 0.883 2.460
H 3.790 1.358 2.701
H 3.660 3.011 0.936
H 2.027 3.147 1.616

**N#C[C@@H]1CCC[C@H](NC[C@H]2CCCO2)O1, C11H18N2O2**

Vibrational wavenumbers, cm⁻¹: 10, 43, 48, 65, 113, 128, 142, 192, 225, 257, 266, 292, 335, 406, 412, 442, 505, 517, 543, 553, 580, 613, 673, 783, 831, 853, 859, 889, 896, 899, 927, 940, 954, 962, 1001, 1028, 1042, 1052, 1084, 1095, 1116, 1131, 1137, 1162, 1163, 1202, 1211, 1218, 1223, 1232, 1270, 1281, 1300, 1306, 1328, 1335, 1340, 1349, 1361, 1368, 1380, 1392, 1397, 1400, 1413, 1443, 1480, 1488, 1492, 1502, 1503, 1506, 1519, 1535, 2300, 2975, 2976, 3004, 3010, 3028, 3036, 3042, 3048, 3054, 3060, 3063, 3094, 3107, 3108, 3110, 3118, 3127, 3524
Zero-point energy: 758 kJ/mol
Entropy at 298.15 K (vibrations below 60 cm^-1 counted as 60): 505.6 J/(mol K)
Rotational constants (GHz): 1.117, 0.267, 0.234

33
N#C[C@@H]1CCC[C@H](NC[C@H]2CCCO2)O1 C11H18N2O2
N 1.631 3.681 -2.735
C 1.722 2.555 -2.493
C 1.866 1.116 -2.230
C 1.806 0.304 -3.519
C 1.906 -1.176 -3.171
C 0.874 -1.550 -2.112
C 0.978 -0.632 -0.910
N -0.003 -0.934 0.066
C 0.033 -0.100 1.257
C -1.038 -0.549 2.223
C -1.106 0.291 3.498
C -2.606 0.378 3.764
C -3.146 0.456 2.348
O -2.322 -0.426 1.589
O 0.838 0.743 -1.339
H 2.844 0.965 -1.753
H 2.611 0.613 -4.186
H 0.857 0.520 -4.012
H 2.909 -1.388 -2.790
H 1.773 -1.783 -4.066
H 1.006 -2.579 -1.782
H -0.135 -1.454 -2.521
H 1.971 -0.722 -0.447
H -0.932 -0.899 -0.338
H 1.013 -0.212 1.729
H -0.114 0.962 1.031
H -0.894 -1.608 2.450
H -0.544 -0.157 4.314
H -0.702 1.287 3.309
H -2.887 1.234 4.375
H -2.963 -0.531 4.249
H -3.067 1.475 1.956
H -4.176 0.120 2.246

**N#C[C@@H]1CCC[C@H](OC(=O)n2ccnn2)C1, C10H12N4O2**

Vibrational wavenumbers, cm⁻¹: 30, 43, 70, 83, 113, 138, 154, 178, 229, 253, 305, 332, 362, 386, 450, 467, 498, 536, 559, 598, 621, 702, 782, 800, 802, 842, 861, 894, 896, 919, 943, 951, 964, 991, 1010, 1056, 1068, 1081, 1091, 1108, 1118, 1160, 1183, 1210, 1240, 1254, 1281, 1291, 1304, 1312, 1334, 1347, 1364, 1374, 1387, 1398, 1408, 1419, 1484, 1492, 1496, 1500, 1515, 1543, 1812, 2292, 3031, 3035, 3047, 3048, 3054, 3072, 3098, 3104, 3108, 3118, 3287, 3310
Zero-point energy: 586 kJ/mol
Entropy at 298.15 K (vibrations below 60 cm^-1 counted as 60): 496.0 J/(mol K)
Rotational constants (GHz): 1.222, 0.244, 0.224

28
N#C[C@@H]1CCC[C@H](OC(=O)n2ccnn2)C1 C10H12N4O2
N -3.753 2.119 2.139
C -2.636 1.864 1.986
C -1.221 1.559 1.764
C -0.422 2.840 1.498
C 1.044 2.506 1.251
C 1.202 1.516 0.101
C 0.401 0.264 0.383
O 0.547 -0.584 -0.782
C 0.341 -1.870 -0.577
O 0.063 -2.416 0.455
N 0.496 -2.598 -1.775
C 0.355 -3.946 -1.904
C 0.600 -4.177 -3.222
N 0.876 -2.981 -3.836
N 0.816 -2.028 -2.970
C -1.070 0.565 0.606
H -0.845 1.093 2.679
H -0.528 3.521 2.342
H -0.844 3.339 0.623
H 1.600 3.416 1.034
H 1.477 2.081 2.161
H 0.839 1.959 -0.829
H 2.249 1.253 -0.047
H 0.808 -0.271 1.242
H 0.102 -4.570 -1.069
H 0.598 -5.100 -3.770
H -1.483 1.001 -0.305
H -1.612 -0.354 0.822

**N#C[C@@H]1CCC[C@@H](OC[N+](=O)[O-])[C@@H]1C(=O)O, C9H12N2O5**

Vibrational wavenumbers, cm⁻¹: 36, 38, 54, 63, 88, 106, 129, 166, 186, 237, 270, 279, 314, 333, 388, 399, 447, 490, 505, 549, 568, 583, 603, 652, 676, 719, 744, 815, 861, 884, 895, 902, 926, 989, 1011, 1045, 1065, 1086, 1109, 1126, 1138, 1164, 1211, 1223, 1248, 1256, 1270, 1299, 1314, 1318, 1349, 1361, 1373, 1377, 1384, 1401, 1410, 1418, 1432, 1491, 1499, 1500, 1511, 1628, 1819, 2290, 3034, 3041, 3046, 3052, 3066, 3084, 3098, 3099, 3104, 3140, 3180, 3765
Zero-point energy: 579 kJ/mol
Entropy at 298.15 K (vibrations below 60 cm^-1 counted as 60): 519.1 J/(mol K)
Rotational constants (GHz): 0.766, 0.387, 0.316

28
N#C[C@@H]1CCC[C@@H](OC[N+](=O)[O-])[C@@H]1C(=O)O C9H12N2O5
N 2.105 -0.576 -2.594
C 1.133 -0.952 -2.092
C -0.110 -1.407 -1.454
C -1.320 -0.735 -2.110
C -1.338 0.759 -1.819
C -1.334 1.019 -0.317
C -0.133 0.383 0.361
O -0.277 0.545 1.779
C 0.764 1.121 2.452
N 0.733 2.645 2.394
O 0.058 3.185 1.538
O 1.440 3.206 3.213
C -0.080 -1.112 0.064
C 1.120 -1.783 0.690
O 2.073 -1.226 1.165
O 1.015 -3.123 0.623
H -0.161 -2.488 -1.589
H -1.303 -0.929 -3.182
H -2.219 -1.202 -1.703
H -0.466 1.230 -2.281
H -2.218 1.214 -2.270
H -1.329 2.083 -0.099
H -2.235 0.596 0.136
H 0.794 0.860 0.030
H 1.746 0.853 2.066
H 0.686 0.890 3.509
H -0.973 -1.574 0.491
H 1.829 -3.484 0.998

**N#C[C@@H]1CCC[C@@H](OC[N+](=O)[O-])[C@H]1C(=O)O, C9H12N2O5**

Vibrational wavenumbers, cm⁻¹: 37, 45, 50, 58, 92, 109, 122, 140, 176, 216, 266, 301, 314, 341, 371, 402, 466, 504, 511, 542, 560, 572, 604, 660, 668, 718, 761, 838, 852, 886, 898, 907, 910, 985, 1013, 1052, 1061, 1087, 1102, 1119, 1127, 1160, 1212, 1225, 1247, 1258, 1278, 1302, 1310, 1320, 1354, 1360, 1370, 1379, 1391, 1399, 1409, 1422, 1423, 1485, 1493, 1497, 1506, 1630, 1819, 2292, 3038, 3041, 3056, 3064, 3070, 3079, 3082, 3101, 3107, 3120, 3173, 3761
Zero-point energy: 578 kJ/mol
Entropy at 298.15 K (vibrations below 60 cm^-1 counted as 60): 521.1 J/(mol K)
Rotational constants (GHz): 0.870, 0.378, 0.296

28
N#C[C@@H]1CCC[C@@H](OC[N+](=O)[O-])[C@H]1C(=O)O C9H12N2O5
N -0.672 -2.093 3.657
C -0.339 -1.754 2.603
C 0.136 -1.285 1.298
C 1.663 -1.411 1.218
C 2.183 -0.886 -0.113
C 1.744 0.555 -0.343
C 0.234 0.685 -0.276
O -0.317 -0.106 -1.340
C -1.361 0.447 -2.021
N -0.896 1.468 -3.058
O 0.273 1.801 -3.067
O -1.774 1.887 -3.791
C -0.302 0.166 1.070
C -1.805 0.297 1.105
O -2.587 -0.584 0.869
O -2.182 1.562 1.380
H -0.331 -1.904 0.530
H 1.942 -2.454 1.362
H 2.103 -0.845 2.043
H 1.810 -1.510 -0.926
H 3.271 -0.948 -0.133
H 2.072 0.917 -1.315
H 2.176 1.204 0.423
H -0.061 1.728 -0.407
H -1.874 -0.319 -2.593
H -2.071 1.004 -1.409
H 0.111 0.807 1.851
H -3.148 1.570 1.383